Conformers, computed (isolated molecules, atoms numbered as in the SMILES, hydrogens last, from a machine-learned potential, ±0.4 kJ/mol)

**CC(=O)N(C)CCl**

conformer: shape | ΔE (kJ/mol)
- 1: C1-C2-N4-C5 171°; C2-N4-C6-Cl7 83° | 0.00
- 2: C1-C2-N4-C5 -14°; C2-N4-C6-Cl7 92° | 2.67

**CC(=O)N(C)CN**

- 1: C1-C2-N4-C5 14°; C2-N4-C6-N7 -72°; N4-C6-N7-H16 -58° | 0.00
- 2: C1-C2-N4-C5 20°; C2-N4-C6-N7 -75°; N4-C6-N7-H16 77° | 1.56
- 3: C1-C2-N4-C5 -177°; C2-N4-C6-N7 -102°; N4-C6-N7-H16 73° | 7.46

**CC(=O)N(C)C[N+](=O)[O-]**

- 1: C1-C2-N4-C5 14°; C2-N4-C6-N7 -83°; N4-C6-N7-O8 -177° | 0.00
- 2: C1-C2-N4-C5 173°; C2-N4-C6-N7 81°; N4-C6-N7-O8 -15° | 3.24